# Enthalpies of isomers (calculated, gas phase, 298.15 K)

## C8H13NS (±0.8 kJ/mol)

{"isomer": "C=C[C@H](S/C=C/N)C1CC1", "delta_h_relative_to_the_lowest_isomer_listed_kj_per_mol": 7}
{"isomer": "C=C[C@H](S/C=C\\N)C1CC1", "delta_h_relative_to_the_lowest_isomer_listed_kj_per_mol": 0}

## C16H22ClN3O3S (±1.4 kJ/mol)

{"isomer": "COC(=O)c1snc(Cl)c1C(=O)N[C@H]1CC[C@@H]2CCNCC[C@@H]2C1", "delta_h_relative_to_the_lowest_isomer_listed_kj_per_mol": 13}
{"isomer": "COC(=O)c1snc(Cl)c1C(=O)N[C@H]1CC[C@H]2CCNCC[C@H]2C1", "delta_h_relative_to_the_lowest_isomer_listed_kj_per_mol": 5}
{"isomer": "COC(=O)c1snc(Cl)c1C(=O)N[C@H]1CC[C@H]2CCNCC[C@@H]2C1", "delta_h_relative_to_the_lowest_isomer_listed_kj_per_mol": 2}
{"isomer": "COC(=O)c1snc(Cl)c1C(=O)N[C@H]1CC[C@@H]2CCNCC[C@H]2C1", "delta_h_relative_to_the_lowest_isomer_listed_kj_per_mol": 0}

## C7H18N4 (±2 kJ/mol)

{"isomer": "CN(C)[C@H]1C[C@@H](CN)[C@@H]1NN", "delta_h_relative_to_the_lowest_isomer_listed_kj_per_mol": 76}
{"isomer": "CN(C)N1CCN(CN)CC1", "delta_h_relative_to_the_lowest_isomer_listed_kj_per_mol": 36}
{"isomer": "CN[C@H]1CCCCN[C@@H]1NN", "delta_h_relative_to_the_lowest_isomer_listed_kj_per_mol": 4}
{"isomer": "CC[C@]1(C)[C@@H](NN)NCN1C", "delta_h_relative_to_the_lowest_isomer_listed_kj_per_mol": 0}

## C12H13NO3 (±3 kJ/mol)

{"isomer": "C=CCC/C(O)=C/c1ccc([N+](=O)[O-])cc1", "delta_h_relative_to_the_lowest_isomer_listed_kj_per_mol": 395}
{"isomer": "O=C1CC[C@H]([N+](=O)[O-])C[C@H]1c1ccccc1", "delta_h_relative_to_the_lowest_isomer_listed_kj_per_mol": 287}
{"isomer": "COc1ccc(CC(=O)/N=C\\[C@H]2CO2)cc1", "delta_h_relative_to_the_lowest_isomer_listed_kj_per_mol": 258}
{"isomer": "CN(Cc1ccco1)C(=O)Cc1ccco1", "delta_h_relative_to_the_lowest_isomer_listed_kj_per_mol": 176}
{"isomer": "CCOc1c(OC)ccc(C(C)=O)c1C#N", "delta_h_relative_to_the_lowest_isomer_listed_kj_per_mol": 165}
{"isomer": "C=CO[C@H](/C=C/c1ccc(N)cc1)C(=O)O", "delta_h_relative_to_the_lowest_isomer_listed_kj_per_mol": 137}
{"isomer": "N#Cc1ccc(C[C@H](CO)CC(=O)O)cc1", "delta_h_relative_to_the_lowest_isomer_listed_kj_per_mol": 16}
{"isomer": "NC(=O)/C(O)=C/C(=O)CCc1ccccc1", "delta_h_relative_to_the_lowest_isomer_listed_kj_per_mol": 0}

## C7H9BrNP (±1.9 kJ/mol)

{"isomer": "CP(C)c1cncc(Br)c1", "delta_h_relative_to_the_lowest_isomer_listed_kj_per_mol": 8}
{"isomer": "CP(C)c1ccnc(Br)c1", "delta_h_relative_to_the_lowest_isomer_listed_kj_per_mol": 0}

## C13H22N2O3S (±1.2 kJ/mol)

{"isomer": "CCO/C(=C\\CCO)[C@]1(/N=C\\[C@H]2CS2)CNCOC1", "delta_h_relative_to_the_lowest_isomer_listed_kj_per_mol": 22}
{"isomer": "CCO/C(=C/CCO)[C@]1(/N=C\\[C@H]2CS2)CNCOC1", "delta_h_relative_to_the_lowest_isomer_listed_kj_per_mol": 8}
{"isomer": "CCO/C(=C\\CCO)[C@]1(/N=C/[C@@H]2CS2)CNCOC1", "delta_h_relative_to_the_lowest_isomer_listed_kj_per_mol": 8}
{"isomer": "CCO/C(=C/CCO)[C@]1(/N=C/[C@@H]2CS2)CNCOC1", "delta_h_relative_to_the_lowest_isomer_listed_kj_per_mol": 0}

## C10H14O (±0.9 kJ/mol)

{"isomer": "CC\\C=C/C=C/C=C\\[C@H]1CO1", "delta_h_relative_to_the_lowest_isomer_listed_kj_per_mol": 12}
{"isomer": "CC/C=C/C=C/C=C\\[C@H]1CO1", "delta_h_relative_to_the_lowest_isomer_listed_kj_per_mol": 7}
{"isomer": "CC/C=C/C=C\\C=C\\[C@H]1CO1", "delta_h_relative_to_the_lowest_isomer_listed_kj_per_mol": 6}
{"isomer": "CC/C=C/C=C/C=C/[C@H]1CO1", "delta_h_relative_to_the_lowest_isomer_listed_kj_per_mol": 0}

## C7H11F3N6OS (±1.2 kJ/mol)

{"isomer": "NN[C@H]1CC[C@](OC(F)(F)F)(Sc2nnn[nH]2)C1", "delta_h_relative_to_the_lowest_isomer_listed_kj_per_mol": 4}
{"isomer": "NN[C@H]1CC[C@@](OC(F)(F)F)(Sc2nnn[nH]2)C1", "delta_h_relative_to_the_lowest_isomer_listed_kj_per_mol": 0}